Proton affinities, computed (isolated molecules, 298.15 K, from a machine-learned potential, ±0.5 kcal/mol):

**C=Cc1cc(C=O)[nH]n1**

ion formed	atom	proton affinity (kcal/mol)
C=Cc1cc(C=O)[nH][nH+]1	N	210.0
C=Cc1cc(C=[OH+])[nH]n1	O	195.6

**CCc1cc(C(=O)O)no1**

ion formed	atom	proton affinity (kcal/mol)
CCc1cc(C(=O)O)[nH+]o1	N	205.5
CCc1cc(C(O)=[OH+])no1	O	195.0
CCc1cc(C(=O)[OH2+])no1	O	176.0

**C=CCC(=N)N**

ion formed	atom	proton affinity (kcal/mol)
C=CCC(N)=[NH2+]	N	235.3

**CS(=O)(=O)c1ncnnc1S(=O)(=O)c1nccn1B(O)O**

ion formed	atom	proton affinity (kcal/mol)
CS(=O)(=O)c1ncnnc1S(=O)(=O)c1[nH+]ccn1B(O)O	N	225.8
CS(=O)(=O)c1ncn[nH+]c1S(=O)(=O)c1nccn1B(O)O	N	208.5
CS(=O)(=O)c1nc[nH+]nc1S(=O)(=O)c1nccn1B(O)O	N	201.7
CS(=O)(=O)c1[nH+]cnnc1S(=O)(=O)c1nccn1B(O)O	N	200.8
CS(=O)(=O)c1ncnnc1S(=O)(=[OH+])c1nccn1B(O)O	O	199.5
CS(=O)(=[OH+])c1ncnnc1S(=O)(=O)c1nccn1B(O)O	O	196.5

**N#Cc1cccc(OCCl)c1**

ion formed	atom	proton affinity (kcal/mol)
[NH+]#Cc1cccc(OCCl)c1	N	194.0
N#Cc1cccc([OH+]CCl)c1	O	171.0

**C=CC=NC#CC**

ion formed	atom	proton affinity (kcal/mol)
C=CC=[NH+]C#CC	N	215.4

**CCCCCCOS(C)(=O)=O**

ion formed	atom	proton affinity (kcal/mol)
CCCCCCOS(C)(=O)=[OH+]	O	193.1
CCCCCC[OH+]S(C)(=O)=O	O	180.3

**CN1CCC2NCCCC21**

ion formed	atom	proton affinity (kcal/mol)
C[NH+]1CCC2NCCCC21	N	239.5
CN1CCC2[NH2+]CCCC21	N	235.3

**N#Cc1ccc(C2NC2Br)cc1**

ion formed	atom	proton affinity (kcal/mol)
N#Cc1ccc(C2[NH2+]C2Br)cc1	N	205.5
[NH+]#Cc1ccc(C2NC2Br)cc1	N	195.8

**O=C1NC(=O)C(c2ccc(Cl)cc2)C1F**

ion formed	atom	proton affinity (kcal/mol)
O=C1NC(=[OH+])C(c2ccc(Cl)cc2)C1F	O	193.7
O=C1NC(=[OH+])C(F)C1c1ccc(Cl)cc1	O	191.9

**COC(=O)c1ccc(S)cn1**

ion formed	atom	proton affinity (kcal/mol)
COC(=O)c1ccc(S)c[nH+]1	N	224.3
COC(=[OH+])c1ccc(S)cn1	O	213.0
COC(=O)c1ccc([SH2+])cn1	S	180.0